Electron affinities of radicals (calculated, isolated molecules, 298.15 K, ±0.02 eV):

| radical | anion | electron affinity (eV) |
| --- | --- | --- |
| [O]C(=O)c1nccc(Cl)n1 | O=C([O-])c1nccc(Cl)n1 | 3.702 |
| CC(C[NH])CC(F)(F)F | CC(C[NH-])CC(F)(F)F | 1.162 |
| CC[C](Cl)C(=O)OC | CC[C-](Cl)C(=O)OC | 1.746 |
| FC(F)C1C[N]1 | FC(F)C1C[N-]1 | 1.497 |
| [C]#CC(C=C)OC(=O)CC1CO1 | [C-]#CC(C=C)OC(=O)CC1CO1 | 3.534 |
| C#CC(C=C)OC(=O)[CH]C1CO1 | C#CC(C=C)OC(=O)[CH-]C1CO1 | 2.260 |
| CC(C)C[N]S(=O)(=O)CC(C)(C)C | CC(C)C[N-]S(=O)(=O)CC(C)(C)C | 2.974 |
| CC(C)CNS(=O)(=O)[CH]C(C)(C)C | CC(C)CNS(=O)(=O)[CH-]C(C)(C)C | 2.004 |